## Deprotonation enthalpies (calculated, isolated molecules, 298.15 K, ±2 kJ/mol)

### Fc1nc(S)c[nH]1

ion formed	atom	deprotonation enthalpy (kJ/mol)
Fc1nc(S)c[n-]1	N	1390
Fc1nc([S-])c[nH]1	S	1435

### N#Cc1c[nH]c(Br)n1

ion formed	atom	deprotonation enthalpy (kJ/mol)
N#Cc1c[n-]c(Br)n1	N	1340

### N#Cc1c[nH]c(C(N)=O)n1

ion formed	atom	deprotonation enthalpy (kJ/mol)
N#Cc1c[n-]c(C(N)=O)n1	N	1365
N#Cc1c[nH]c(C([NH-])=O)n1	N	1448

### N#Cc1c[nH]c(C=O)n1

ion formed	atom	deprotonation enthalpy (kJ/mol)
N#Cc1c[n-]c(C=O)n1	N	1346

### N#Cc1c[nH]c(CO)n1

ion formed	atom	deprotonation enthalpy (kJ/mol)
N#Cc1c[n-]c(CO)n1	N	1360

### N#Cc1c[nH]c(Cc2ccccc2)n1

ion formed	atom	deprotonation enthalpy (kJ/mol)
N#Cc1c[n-]c(Cc2ccccc2)n1	N	1379

### N#Cc1c[nH]c(Cl)n1

ion formed	atom	deprotonation enthalpy (kJ/mol)
N#Cc1c[n-]c(Cl)n1	N	1342

### N#Cc1c[nH]c(F)n1

ion formed	atom	deprotonation enthalpy (kJ/mol)
N#Cc1c[n-]c(F)n1	N	1341